Calculated conformers (isolated molecules, atoms numbered as in the SMILES, hydrogens last, machine-learned potential, ±0.4 kJ/mol)

**C#CCNC(=O)NCC**

| conformer | shape | relative energy (kJ/mol) |
| --- | --- | --- |
| 1 | C2-C3-N4-C5 88°; C3-N4-C5-O6 15°; N4-C5-N7-C8 -168°; C5-N7-C8-C9 75° | 0.0 |
| 2 | C2-C3-N4-C5 179°; C3-N4-C5-O6 11°; N4-C5-N7-C8 -169°; C5-N7-C8-C9 74° | 0.1 |
| 3 | C2-C3-N4-C5 89°; C3-N4-C5-O6 16°; N4-C5-N7-C8 -170°; C5-N7-C8-C9 -83° | 1.9 |
| 4 | C2-C3-N4-C5 88°; C3-N4-C5-O6 14°; N4-C5-N7-C8 -168°; C5-N7-C8-C9 -174° | 2.2 |
| 5 | C2-C3-N4-C5 -179°; C3-N4-C5-O6 11°; N4-C5-N7-C8 -169°; C5-N7-C8-C9 -173° | 2.3 |

**C#C[C@@H](C)c1cccnc1**

| conformer | shape | relative energy (kJ/mol) |
| --- | --- | --- |
| 1 | C2-C3-C5-C6 -33° | 0.0 |
| 2 | C2-C3-C5-C6 152° | 2.2 |